# Bonds broken and formed (computed, isolated molecules, 298.15 K, bond dissociation enthalpies in kJ/mol, ±2 kJ/mol)

OCCC=NCc1cccs1 + hydrogen fluoride (F) → OCCF + C=NCc1cccs1: ΔH 80.7 kJ/mol
  broken: C-C in OCCC=NCc1cccs1 394.0, F-H in hydrogen fluoride (F) 570.3
  formed: C-F in OCCF 475.9, C-H in C=NCc1cccs1 407.7